Car of single atoms of S, S26, computed

Start (Å):
S (-6.35, -0.02, 0.00); S (-4.40, 0.01, 0.02); S (-2.62, -0.02, 0.03); S (-0.77, -0.04, -0.02); S (1.05, 0.08, 0.02); S (2.91, -0.01, -0.03); S (4.79, -0.01, -0.07); S (6.28, 0.37, -0.07); S (6.35, 2.22, -0.03); S (4.76, 2.54, -0.05); S (2.98, 2.72, -0.01); S (2.21, 4.47, -0.02); S (0.74, 4.99, -0.05); S (-1.05, 4.99, -0.06); S (-2.66, 4.83, -0.06); S (-3.56, 3.03, -0.02); S (-5.15, 2.51, -0.01); S (-6.29, 1.81, 0.03); S (-2.09, -1.91, 0.10); S (-5.64, -1.90, -0.04); S (-4.67, -3.46, -0.01); S (-2.81, -3.52, 0.02); S (5.58, -1.90, 0.07); S (1.98, -1.95, -0.02); S (2.92, -3.48, -0.12); S (4.66, -3.44, 0.14)

Relaxed: S18 and 2 S4
Energy released: 6924 kJ/mol, ±2%

Heated to 2200 K, 1.5 ps at each temperature: S7, 3 S4, S3 and 2 S2

Stick-man of single atoms of Be and O, Be10O10

Start (Å):
O 1.72 -0.02 0.01
Be 0.84 1.45 -0.00
O -0.75 1.41 -0.01
Be -1.63 0.08 -0.11
O -0.83 -1.30 -0.04
Be 0.80 -1.35 0.16
O -0.08 -3.21 -0.09
Be -0.03 -4.84 -0.06
O -0.05 -6.41 0.04
Be -3.74 -2.69 0.15
O -2.05 -2.81 -0.05
Be 1.00 -2.60 0.03
O 2.36 -1.69 0.09
Be 3.74 -0.69 -0.11
O -2.59 -10.77 -0.07
Be -1.81 -9.53 0.00
O -1.21 -8.31 0.03
Be 1.21 -8.21 0.04
O 1.93 -9.42 -0.03
Be 2.71 -10.74 0.12

Relaxed: Be10O10
Energy released: 3740 kJ/mol, ±2%